Calculated enthalpies of homolysis (gas phase, 298.15 K, from a machine-learned potential, ±2 kJ/mol)

CC(=O)Nc1cccnc1CO

{"bond": "C-H", "radicals_formed": "CC(=O)Nc1cccnc1[CH]O + [H]", "enthalpy_of_homolysis_kj_per_mol": 339.1}
{"bond": "C-N", "radicals_formed": "C[C]=O + [NH]c1cccnc1CO", "enthalpy_of_homolysis_kj_per_mol": 352.2}
{"bond": "C-O", "radicals_formed": "[CH2]c1ncccc1NC(C)=O + [OH]", "enthalpy_of_homolysis_kj_per_mol": 358.1}
{"bond": "C-C", "radicals_formed": "[CH3] + O=[C]Nc1cccnc1CO", "enthalpy_of_homolysis_kj_per_mol": 371.1}
{"bond": "C-C", "radicals_formed": "CC(=O)Nc1[c]nccc1 + [CH2]O", "enthalpy_of_homolysis_kj_per_mol": 405.4}
{"bond": "N-H", "radicals_formed": "CC(=O)[N]c1cccnc1CO + [H]", "enthalpy_of_homolysis_kj_per_mol": 406.2}
{"bond": "C-H", "radicals_formed": "[CH2]C(=O)Nc1cccnc1CO + [H]", "enthalpy_of_homolysis_kj_per_mol": 409.5}
{"bond": "O-H", "radicals_formed": "CC(=O)Nc1cccnc1C[O] + [H]", "enthalpy_of_homolysis_kj_per_mol": 443.8}
{"bond": "C-H", "radicals_formed": "CC(=O)Nc1cc[c]nc1CO + [H]", "enthalpy_of_homolysis_kj_per_mol": 453.9}
{"bond": "C-N", "radicals_formed": "CC([NH])=O + OCc1[c]cccn1", "enthalpy_of_homolysis_kj_per_mol": 463.2}
{"bond": "C-H", "radicals_formed": "CC(=O)Nc1[c]ccnc1CO + [H]", "enthalpy_of_homolysis_kj_per_mol": 472.2}
{"bond": "C-H", "radicals_formed": "CC(=O)Nc1c[c]cnc1CO + [H]", "enthalpy_of_homolysis_kj_per_mol": 473.5}

C=CCCC(N)c1ccco1

{"bond": "C-C", "radicals_formed": "[CH2]CC=C + N[CH]c1ccco1", "enthalpy_of_homolysis_kj_per_mol": 293.5}
{"bond": "C-N", "radicals_formed": "C=CCC[CH]c1ccco1 + [NH2]", "enthalpy_of_homolysis_kj_per_mol": 300.1}
{"bond": "C-C", "radicals_formed": "[CH2]C=C + [CH2]C(N)c1ccco1", "enthalpy_of_homolysis_kj_per_mol": 317.4}
{"bond": "C-H", "radicals_formed": "C=CCC[C](N)c1ccco1 + [H]", "enthalpy_of_homolysis_kj_per_mol": 333.4}
{"bond": "C-H", "radicals_formed": "C=C[CH]CC(N)c1ccco1 + [H]", "enthalpy_of_homolysis_kj_per_mol": 356.6}
{"bond": "C-H", "radicals_formed": "C=CC[CH]C(N)c1ccco1 + [H]", "enthalpy_of_homolysis_kj_per_mol": 417.8}
{"bond": "C-C", "radicals_formed": "[CH]=C + [CH2]CC(N)c1ccco1", "enthalpy_of_homolysis_kj_per_mol": 419.9}
{"bond": "N-H", "radicals_formed": "C=CCCC([NH])c1ccco1 + [H]", "enthalpy_of_homolysis_kj_per_mol": 424.2}
{"bond": "C-C", "radicals_formed": "C=CCC[CH]N + [c]1ccco1", "enthalpy_of_homolysis_kj_per_mol": 440.5}
{"bond": "C-H", "radicals_formed": "C=[C]CCC(N)c1ccco1 + [H]", "enthalpy_of_homolysis_kj_per_mol": 449.8}
{"bond": "C-H", "radicals_formed": "[CH]=CCCC(N)c1ccco1 + [H]", "enthalpy_of_homolysis_kj_per_mol": 463.8}
{"bond": "C-H", "radicals_formed": "C=CCCC(N)c1cc[c]o1 + [H]", "enthalpy_of_homolysis_kj_per_mol": 497.9}
{"bond": "C-H", "radicals_formed": "C=CCCC(N)c1c[c]co1 + [H]", "enthalpy_of_homolysis_kj_per_mol": 500.6}
{"bond": "C-H", "radicals_formed": "C=CCCC(N)c1[c]cco1 + [H]", "enthalpy_of_homolysis_kj_per_mol": 501.7}

C=CCc1ccco1

{"bond": "C-H", "radicals_formed": "C=C[CH]c1ccco1 + [H]", "enthalpy_of_homolysis_kj_per_mol": 315.3}
{"bond": "C-C", "radicals_formed": "[CH]=C + [CH2]c1ccco1", "enthalpy_of_homolysis_kj_per_mol": 354.9}
{"bond": "C-C", "radicals_formed": "[CH2]C=C + [c]1ccco1", "enthalpy_of_homolysis_kj_per_mol": 405.9}
{"bond": "C-H", "radicals_formed": "C=[C]Cc1ccco1 + [H]", "enthalpy_of_homolysis_kj_per_mol": 453.5}
{"bond": "C-H", "radicals_formed": "[CH]=CCc1ccco1 + [H]", "enthalpy_of_homolysis_kj_per_mol": 465.5}
{"bond": "C-H", "radicals_formed": "C=CCc1cc[c]o1 + [H]", "enthalpy_of_homolysis_kj_per_mol": 500.2}
{"bond": "C-H", "radicals_formed": "C=CCc1c[c]co1 + [H]", "enthalpy_of_homolysis_kj_per_mol": 501.1}
{"bond": "C-H", "radicals_formed": "C=CCc1[c]cco1 + [H]", "enthalpy_of_homolysis_kj_per_mol": 501.6}

N#Cc1ccc(C2CC2)nn1

{"bond": "C-H", "radicals_formed": "N#Cc1ccc([C]2CC2)nn1 + [H]", "enthalpy_of_homolysis_kj_per_mol": 422.5}
{"bond": "C-H", "radicals_formed": "N#Cc1ccc(C2[CH]C2)nn1 + [H]", "enthalpy_of_homolysis_kj_per_mol": 456.7}
{"bond": "C-H", "radicals_formed": "N#Cc1c[c]c(C2CC2)nn1 + [H]", "enthalpy_of_homolysis_kj_per_mol": 468.1}
{"bond": "C-H", "radicals_formed": "N#Cc1[c]cc(C2CC2)nn1 + [H]", "enthalpy_of_homolysis_kj_per_mol": 471.0}
{"bond": "C-C", "radicals_formed": "N#Cc1cc[c]nn1 + [CH]1CC1", "enthalpy_of_homolysis_kj_per_mol": 478.6}
{"bond": "C-C", "radicals_formed": "[C]#N + [c]1ccc(C2CC2)nn1", "enthalpy_of_homolysis_kj_per_mol": 530.8}

O=CCC(=O)C=CCC(=O)O

{"bond": "C-C", "radicals_formed": "[CH2]C=CC(=O)CC=O + O=[C]O", "enthalpy_of_homolysis_kj_per_mol": 312.6}
{"bond": "C-C", "radicals_formed": "[CH2]C=O + O=[C]C=CCC(=O)O", "enthalpy_of_homolysis_kj_per_mol": 316.3}
{"bond": "C-C", "radicals_formed": "[CH]=O + [CH2]C(=O)C=CCC(=O)O", "enthalpy_of_homolysis_kj_per_mol": 319.7}
{"bond": "C-H", "radicals_formed": "O=CCC(=O)C=C[CH]C(=O)O + [H]", "enthalpy_of_homolysis_kj_per_mol": 340.3}
{"bond": "C-H", "radicals_formed": "O=[C]CC(=O)C=CCC(=O)O + [H]", "enthalpy_of_homolysis_kj_per_mol": 374.5}
{"bond": "C-H", "radicals_formed": "O=C[CH]C(=O)C=CCC(=O)O + [H]", "enthalpy_of_homolysis_kj_per_mol": 377.2}
{"bond": "C-C", "radicals_formed": "[CH]=CC(=O)CC=O + [CH2]C(=O)O", "enthalpy_of_homolysis_kj_per_mol": 407.2}
{"bond": "C-C", "radicals_formed": "O=[C]CC=O + [CH]=CCC(=O)O", "enthalpy_of_homolysis_kj_per_mol": 408.2}
{"bond": "C-O", "radicals_formed": "O=[C]CC=CC(=O)CC=O + [OH]", "enthalpy_of_homolysis_kj_per_mol": 458.2}
{"bond": "C-H", "radicals_formed": "O=CCC(=O)C=[C]CC(=O)O + [H]", "enthalpy_of_homolysis_kj_per_mol": 459.7}
{"bond": "C-H", "radicals_formed": "O=CCC(=O)[C]=CCC(=O)O + [H]", "enthalpy_of_homolysis_kj_per_mol": 461.6}
{"bond": "O-H", "radicals_formed": "[O]C(=O)CC=CC(=O)CC=O + [H]", "enthalpy_of_homolysis_kj_per_mol": 463.2}

C=CCC(C)CC(C)=O

{"bond": "C-C", "radicals_formed": "[CH2]C=C + C[CH]CC(C)=O", "enthalpy_of_homolysis_kj_per_mol": 310.0}
{"bond": "C-C", "radicals_formed": "C=CC[CH]C + [CH2]C(C)=O", "enthalpy_of_homolysis_kj_per_mol": 349.5}
{"bond": "C-C", "radicals_formed": "[CH2]C(C)CC=C + C[C]=O", "enthalpy_of_homolysis_kj_per_mol": 352.7}
{"bond": "C-C", "radicals_formed": "C=CCC(C)C[C]=O + [CH3]", "enthalpy_of_homolysis_kj_per_mol": 353.1}
{"bond": "C-H", "radicals_formed": "C=C[CH]C(C)CC(C)=O + [H]", "enthalpy_of_homolysis_kj_per_mol": 359.4}
{"bond": "C-C", "radicals_formed": "C=CC[CH]CC(C)=O + [CH3]", "enthalpy_of_homolysis_kj_per_mol": 374.0}
{"bond": "C-H", "radicals_formed": "C=CCC(C)[CH]C(C)=O + [H]", "enthalpy_of_homolysis_kj_per_mol": 386.7}
{"bond": "C-H", "radicals_formed": "[CH2]C(=O)CC(C)CC=C + [H]", "enthalpy_of_homolysis_kj_per_mol": 403.4}
{"bond": "C-H", "radicals_formed": "C=CC[C](C)CC(C)=O + [H]", "enthalpy_of_homolysis_kj_per_mol": 405.0}
{"bond": "C-C", "radicals_formed": "[CH]=C + [CH2]C(C)CC(C)=O", "enthalpy_of_homolysis_kj_per_mol": 422.5}
{"bond": "C-H", "radicals_formed": "[CH2]C(CC=C)CC(C)=O + [H]", "enthalpy_of_homolysis_kj_per_mol": 426.2}
{"bond": "C-H", "radicals_formed": "C=[C]CC(C)CC(C)=O + [H]", "enthalpy_of_homolysis_kj_per_mol": 449.6}
{"bond": "C-H", "radicals_formed": "[CH]=CCC(C)CC(C)=O + [H]", "enthalpy_of_homolysis_kj_per_mol": 464.6}

CC(CC=O)c1ccc(C#N)cc1

{"bond": "C-C", "radicals_formed": "C[CH]c1ccc(C#N)cc1 + [CH2]C=O", "enthalpy_of_homolysis_kj_per_mol": 287.2}
{"bond": "C-C", "radicals_formed": "[CH3] + N#Cc1ccc([CH]CC=O)cc1", "enthalpy_of_homolysis_kj_per_mol": 322.2}
{"bond": "C-C", "radicals_formed": "[CH2]C(C)c1ccc(C#N)cc1 + [CH]=O", "enthalpy_of_homolysis_kj_per_mol": 349.7}
{"bond": "C-H", "radicals_formed": "C[C](CC=O)c1ccc(C#N)cc1 + [H]", "enthalpy_of_homolysis_kj_per_mol": 362.9}
{"bond": "C-H", "radicals_formed": "CC(C[C]=O)c1ccc(C#N)cc1 + [H]", "enthalpy_of_homolysis_kj_per_mol": 374.6}
{"bond": "C-H", "radicals_formed": "CC([CH]C=O)c1ccc(C#N)cc1 + [H]", "enthalpy_of_homolysis_kj_per_mol": 380.9}
{"bond": "C-H", "radicals_formed": "[CH2]C(CC=O)c1ccc(C#N)cc1 + [H]", "enthalpy_of_homolysis_kj_per_mol": 425.1}
{"bond": "C-C", "radicals_formed": "C[CH]CC=O + N#Cc1cc[c]cc1", "enthalpy_of_homolysis_kj_per_mol": 425.6}
{"bond": "C-H", "radicals_formed": "CC(CC=O)c1[c]cc(C#N)cc1 + [H]", "enthalpy_of_homolysis_kj_per_mol": 469.7}
{"bond": "C-H", "radicals_formed": "CC(CC=O)c1c[c]c(C#N)cc1 + [H]", "enthalpy_of_homolysis_kj_per_mol": 478.1}
{"bond": "C-C", "radicals_formed": "CC(CC=O)c1cc[c]cc1 + [C]#N", "enthalpy_of_homolysis_kj_per_mol": 562.4}

NC(=O)c1cc(S)cc(CO)c1

{"bond": "S-H", "radicals_formed": "NC(=O)c1cc([S])cc(CO)c1 + [H]", "enthalpy_of_homolysis_kj_per_mol": 339.2}
{"bond": "C-O", "radicals_formed": "[CH2]c1cc(S)cc(C(N)=O)c1 + [OH]", "enthalpy_of_homolysis_kj_per_mol": 342.9}
{"bond": "C-H", "radicals_formed": "NC(=O)c1cc(S)cc([CH]O)c1 + [H]", "enthalpy_of_homolysis_kj_per_mol": 347.4}
{"bond": "C-S", "radicals_formed": "NC(=O)c1c[c]cc(CO)c1 + [SH]", "enthalpy_of_homolysis_kj_per_mol": 367.7}
{"bond": "C-N", "radicals_formed": "[NH2] + O=[C]c1cc(S)cc(CO)c1", "enthalpy_of_homolysis_kj_per_mol": 412.7}
{"bond": "C-C", "radicals_formed": "NC(=O)c1c[c]cc(S)c1 + [CH2]O", "enthalpy_of_homolysis_kj_per_mol": 416.8}
{"bond": "C-C", "radicals_formed": "N[C]=O + OCc1c[c]cc(S)c1", "enthalpy_of_homolysis_kj_per_mol": 420.8}
{"bond": "O-H", "radicals_formed": "NC(=O)c1cc(S)cc(C[O])c1 + [H]", "enthalpy_of_homolysis_kj_per_mol": 439.7}
{"bond": "N-H", "radicals_formed": "[NH]C(=O)c1cc(S)cc(CO)c1 + [H]", "enthalpy_of_homolysis_kj_per_mol": 463.9}
{"bond": "C-H", "radicals_formed": "NC(=O)c1[c]c(S)cc(CO)c1 + [H]", "enthalpy_of_homolysis_kj_per_mol": 468.5}
{"bond": "C-H", "radicals_formed": "NC(=O)c1[c]c(CO)cc(S)c1 + [H]", "enthalpy_of_homolysis_kj_per_mol": 469.6}
{"bond": "C-H", "radicals_formed": "NC(=O)c1cc(S)[c]c(CO)c1 + [H]", "enthalpy_of_homolysis_kj_per_mol": 475.3}